## Conformers (computed, gas phase, atoms numbered as in the SMILES, hydrogens last, machine-learned potential, ±0.1 kcal/mol)

### N#C[C@@]12NCS[C@@]1(O[C@H]1CCN1)SCC[C@@H]2C=O

conformer: shape | energy above the lowest (kcal/mol)
- 1: S6-C7-O8-C9 47°; C7-O8-C9-C10 164°; C15-C16-C17-O18 168°; C2 on C3 axial; N4 on C3 equatorial; S6 on C7 equatorial; O8 on C7 axial; C17 on C16 axial; hydrogen bond N4-H···O18 2.25 Å | 0.00
- 2: S6-C7-O8-C9 46°; C7-O8-C9-C10 164°; C15-C16-C17-O18 7° | 4.63

### N#C[C@@]12NCS[C@]1(O[C@@H]1CCN1)SCC[C@@H]2C=O

- 1: S6-C7-O8-C9 -48°; C7-O8-C9-C10 -169°; C15-C16-C17-O18 9°; C2 on C3 equatorial; N4 on C3 axial; S6 on C7 equatorial; O8 on C7 axial; C17 on C16 equatorial | 0.00
- 2: S6-C7-O8-C9 -56°; C7-O8-C9-C10 -112°; C15-C16-C17-O18 9°; C2 on C3 equatorial; N4 on C3 axial; S6 on C7 equatorial; O8 on C7 axial; C17 on C16 equatorial | 1.29
- 3: S6-C7-O8-C9 57°; C7-O8-C9-C10 -159°; C15-C16-C17-O18 10°; C2 on C3 equatorial; N4 on C3 axial; S6 on C7 equatorial; O8 on C7 axial; C17 on C16 equatorial | 1.90
- 4: S6-C7-O8-C9 -20°; C7-O8-C9-C10 -70°; C15-C16-C17-O18 8°; C2 on C3 equatorial; N4 on C3 axial; S6 on C7 equatorial; O8 on C7 axial; C17 on C16 equatorial | 3.22

### C#C[C@@H](O)[C@@H](O)Cc1cccs1

- 1: C2-C3-O4-H15 174°; C2-C3-C5-O6 179°; C3-C5-O6-H17 166°; C3-C5-C7-C8 -173°; C5-C7-C8-C9 94°; hydrogen bond O4-H···O6 2.24 Å | 0.00
- 2: C2-C3-O4-H15 75°; C2-C3-C5-O6 -64°; C3-C5-O6-H17 66°; C3-C5-C7-C8 60°; C5-C7-C8-C9 72° | 0.28
- 3: C2-C3-O4-H15 73°; C2-C3-C5-O6 -68°; C3-C5-O6-H17 178°; C3-C5-C7-C8 -179°; C5-C7-C8-C9 92° | 0.58
- 4: C2-C3-O4-H15 -55°; C2-C3-C5-O6 57°; C3-C5-O6-H17 -54°; C3-C5-C7-C8 -53°; C5-C7-C8-C9 112° | 1.27
- 5: C2-C3-O4-H15 72°; C2-C3-C5-O6 -67°; C3-C5-O6-H17 -164°; C3-C5-C7-C8 60°; C5-C7-C8-C9 -101° | 1.60

### COC(=O)c1ccc(CC[C@@H]2CNc3cncnc32)cn1

- 1: C1-O2-C3-O4 0°; O2-C3-C5-C6 178°; C7-C8-C9-C10 79°; C8-C9-C10-C11 64°; C9-C10-C11-C12 -180° | 0.00
- 2: C1-O2-C3-O4 0°; O2-C3-C5-C6 -172°; C7-C8-C9-C10 50°; C8-C9-C10-C11 65°; C9-C10-C11-C12 47° | 0.35
- 3: C1-O2-C3-O4 0°; O2-C3-C5-C6 -179°; C7-C8-C9-C10 -81°; C8-C9-C10-C11 -179°; C9-C10-C11-C12 57° | 1.17
- 4: C1-O2-C3-O4 0°; O2-C3-C5-C6 -178°; C7-C8-C9-C10 110°; C8-C9-C10-C11 -60°; C9-C10-C11-C12 -64° | 1.24
- 5: C1-O2-C3-O4 1°; O2-C3-C5-C6 5°; C7-C8-C9-C10 50°; C8-C9-C10-C11 63°; C9-C10-C11-C12 46° | 1.26

### N#C[C@@H]1CCC[C@H](Cc2cccc(C(F)(F)F)c2)C1

- 1: C6-C7-C8-C9 173°; C7-C8-C9-C10 104°; C12-C13-C14-F15 96°; C2 on C3 equatorial; C8 on C7 equatorial | 0.00
- 2: C6-C7-C8-C9 62°; C7-C8-C9-C10 -105°; C12-C13-C14-F15 151°; C2 on C3 equatorial; C8 on C7 equatorial | 0.11
- 3: C6-C7-C8-C9 64°; C7-C8-C9-C10 75°; C12-C13-C14-F15 93°; C2 on C3 equatorial; C8 on C7 equatorial | 0.11
- 4: C6-C7-C8-C9 63°; C7-C8-C9-C10 -104°; C12-C13-C14-F15 -24°; C2 on C3 equatorial; C8 on C7 equatorial | 0.11
- 5: C6-C7-C8-C9 173°; C7-C8-C9-C10 -73°; C12-C13-C14-F15 -152°; C2 on C3 equatorial; C8 on C7 equatorial | 0.30

### CC(=O)C[C@@H](OC(F)(F)F)C(=O)O

- 1: C1-C2-C4-C5 151°; C2-C4-C5-O6 175°; C4-C5-O6-C7 -110°; C5-O6-C7-F8 -62°; C4-C5-C11-O12 3° | 0.00
- 2: C1-C2-C4-C5 -157°; C2-C4-C5-O6 74°; C4-C5-O6-C7 -151°; C5-O6-C7-F8 -173°; C4-C5-C11-O12 -102° | 0.47
- 3: C1-C2-C4-C5 -160°; C2-C4-C5-O6 73°; C4-C5-O6-C7 -152°; C5-O6-C7-F8 67°; C4-C5-C11-O12 76° | 0.52
- 4: C1-C2-C4-C5 173°; C2-C4-C5-O6 -63°; C4-C5-O6-C7 -106°; C5-O6-C7-F8 -63°; C4-C5-C11-O12 52°; hydrogen bond O13-H···O6 2.04 Å | 0.79
- 5: C1-C2-C4-C5 167°; C2-C4-C5-O6 -53°; C4-C5-O6-C7 -150°; C5-O6-C7-F8 -55°; C4-C5-C11-O12 94°; hydrogen bond O13-H···O3 1.89 Å | 1.27